## Tautomers (calculated, gas phase, 298.15 K, ±0.7 kcal/mol)

| tautomer A | tautomer B | ΔH (A to B) (kcal/mol) | ΔG (A to B) (kcal/mol) | B at equilibrium (%) |
| --- | --- | --- | --- | --- |
| CS(=O)(=O)CC(=O)Nc1cccc(Br)c1 | CS(=O)(=O)CC(O)=Nc1cccc(Br)c1 | 12.5 | 12.7 | <1 |
| CS(=O)(=O)CC(=O)Nc1cccc(Br)c1 | CS(=O)(=O)C=C(O)Nc1cccc(Br)c1 | 14.6 | 15.1 | <1 |